Proton affinities (computed, isolated molecules, 298.15 K, from a machine-learned potential, ±0.5 kcal/mol)

CC(=O)c1ccc2cc(C(C)(C)C)oc2c1:

{"ion_formed": "CC(=[OH+])c1ccc2cc(C(C)(C)C)oc2c1", "atom": "O", "proton_affinity_kcal_per_mol": 214.8}

N#Cc1ccc(N)cn1:

{"ion_formed": "N#Cc1ccc(N)c[nH+]1", "atom": "N", "proton_affinity_kcal_per_mol": 214.7}
{"ion_formed": "[NH+]#Cc1ccc(N)cn1", "atom": "N", "proton_affinity_kcal_per_mol": 201.0}
{"ion_formed": "N#Cc1ccc([NH3+])cn1", "atom": "N", "proton_affinity_kcal_per_mol": 192.4}

CC(C)(C)C1CCNC1:

{"ion_formed": "CC(C)(C)C1CC[NH2+]C1", "atom": "N", "proton_affinity_kcal_per_mol": 229.9}

COC(=O)COC(=O)NCOC(C)=O:

{"ion_formed": "COC(=[OH+])COC(=O)NCOC(C)=O", "atom": "O", "proton_affinity_kcal_per_mol": 211.6}
{"ion_formed": "COC(=O)COC(=[OH+])NCOC(C)=O", "atom": "O", "proton_affinity_kcal_per_mol": 206.9}
{"ion_formed": "COC(=O)COC(=O)NC[OH+]C(C)=O", "atom": "O", "proton_affinity_kcal_per_mol": 198.7}

NCc1ccccc1N:

{"ion_formed": "Nc1ccccc1C[NH3+]", "atom": "N", "proton_affinity_kcal_per_mol": 226.6}
{"ion_formed": "NCc1ccccc1[NH3+]", "atom": "N", "proton_affinity_kcal_per_mol": 224.6}

NCc1ccc2ccc(CN)nc2c1:

{"ion_formed": "NCc1ccc2ccc(CN)[nH+]c2c1", "atom": "N", "proton_affinity_kcal_per_mol": 242.2}
{"ion_formed": "NCc1ccc2ccc(C[NH3+])nc2c1", "atom": "N", "proton_affinity_kcal_per_mol": 232.7}
{"ion_formed": "NCc1ccc2ccc(C[NH3+])cc2n1", "atom": "N", "proton_affinity_kcal_per_mol": 222.1}

CC(=O)CC(=O)C=CCC(=O)O:

{"ion_formed": "CC(=O)CC(=[OH+])C=CCC(=O)O", "atom": "O", "proton_affinity_kcal_per_mol": 213.4}
{"ion_formed": "CC(=O)CC(=O)C=CCC(O)=[OH+]", "atom": "O", "proton_affinity_kcal_per_mol": 205.2}